## Conformers (computed, gas phase, atoms numbered as in the SMILES, hydrogens last, machine-learned potential, ±0.004 eV)

### CCc1ccc(C(C)(C)C)[nH]1

conformer: shape | ΔE (eV)
- 1: C1-C2-C3-C4 -7°; C5-C6-C7-C8 -121° | 0.000
- 2: C1-C2-C3-C4 -111°; C5-C6-C7-C8 4° | 0.001
- 3: C1-C2-C3-C4 -59°; C5-C6-C7-C8 -116° | 0.033

### CCc1ccc(N(C)C)[nH]1

- 1: C1-C2-C3-C4 -4°; C5-C6-N7-C8 10° | 0.000
- 2: C1-C2-C3-C4 -113°; C5-C6-N7-C8 -111° | 0.002
- 3: C1-C2-C3-C4 -108°; C5-C6-N7-C8 -13° | 0.002